## Geometry and vibrations of CS(=O)(=O)c1cc(CO)cc(O[C@@H]2Cc3[nH]c(C(F)F)cc3N2)c1, C15H16F2N2O4S, computed (isolated molecules, Å, at the energy minimum)

40
CS(=O)(=O)c1cc(CO)cc(O[C@@H]2Cc3[nH]c(C(F)F)cc3N2)c1
H -0.1975 5.2300 1.1676
F -0.3414 7.0263 -1.0677
H -2.5270 -4.6100 1.5730
F -2.2690 6.0890 -0.7197
O 1.7530 -5.1989 -0.7103
C -0.4731 -3.5694 0.3175
H 0.3566 -4.0128 -2.8143
C 0.9261 -1.5776 0.2020
O 3.1405 -3.1356 -0.8832
H 2.0693 -4.1316 -3.3139
H 0.6802 2.3574 2.5819
C -0.0239 -0.8836 0.9480
C 0.6756 -2.9161 -0.0965
H -3.4716 -3.3864 0.7327
C -1.1974 -1.5238 1.3556
C -1.4251 -2.8568 1.0495
O 0.1026 0.4095 1.3429
C 1.2050 2.4843 1.6376
H 2.1436 0.5463 1.1345
H 0.8006 0.6916 -1.0765
C 0.5075 3.3028 0.6067
C -1.0695 5.9050 -1.3493
C -0.0487 3.5463 -1.5651
H 2.2160 2.8440 1.8372
C -2.7009 -3.5343 1.4887
S 1.8829 -3.8082 -1.0294
H 1.3639 -2.5321 -2.9434
H -0.2058 3.3892 -2.6181
C 1.2563 1.1301 0.8956
C -0.3892 4.6914 -0.8647
O -3.2393 -3.0028 2.6828
C 1.3510 -3.5910 -2.7011
H 1.8589 -1.1378 -0.1200
C 0.5173 2.6797 -0.6042
H -2.6235 -3.1858 3.3953
N -0.0318 4.5459 0.4534
H -1.2486 5.8702 -2.4214
N 1.2025 1.4409 -0.5317
H -0.6041 -4.6201 0.0969
H -1.9218 -0.9654 1.9311

Harmonic vibrations (cm^-1): 15, 18, 24, 30, 36, 60, 75, 94, 107, 138, 147, 163, 186, 208, 214, 239, 259, 269, 290, 301, 310, 321, 334, 370, 396, 397, 456, 470, 472, 496, 516, 529, 548, 573, 602, 608, 638, 666, 685, 697, 702, 727, 745, 774, 803, 827, 861, 883, 886, 891, 901, 930, 973, 977, 979, 990, 1005, 1007, 1023, 1052, 1059, 1085, 1090, 1092, 1127, 1140, 1172, 1174, 1188, 1196, 1214, 1252, 1268, 1300, 1306, 1345, 1350, 1355, 1361, 1364, 1379, 1379, 1386, 1407, 1415, 1444, 1459, 1462, 1477, 1480, 1486, 1490, 1508, 1545, 1564, 1625, 1649, 1654, 3030, 3050, 3059, 3090, 3093, 3118, 3122, 3165, 3175, 3195, 3207, 3209, 3254, 3562, 3682, 3838
Zero-point energy: 191.5 kcal/mol
Entropy at 298.15 K (vibrations below 60 cm^-1 counted as 60): 661.5 J/(mol K)
Rotational constants (GHz): 0.365, 0.090, 0.080